# Dissociation curves (calculated, gas phase, molecules kept rigid in the shapes that they have in contact, zero with the same shapes far apart, ±0.1 kcal/mol)

## CC#CBr and acetonitrile, CC#N, Br···C

{"distance_angstrom": 3.44, "interaction_energy_kcal_per_mol": -2.5}
{"distance_angstrom": 3.64, "interaction_energy_kcal_per_mol": -3.9}
{"distance_angstrom": 3.84, "interaction_energy_kcal_per_mol": -4.3}
{"distance_angstrom": 4.04, "interaction_energy_kcal_per_mol": -4.1}
{"distance_angstrom": 4.24, "interaction_energy_kcal_per_mol": -3.7}
{"distance_angstrom": 4.54, "interaction_energy_kcal_per_mol": -3.0}
{"distance_angstrom": 4.84, "interaction_energy_kcal_per_mol": -2.3}
{"distance_angstrom": 5.34, "interaction_energy_kcal_per_mol": -1.5}
{"distance_angstrom": 5.84, "interaction_energy_kcal_per_mol": -1.0}
{"distance_angstrom": 6.84, "interaction_energy_kcal_per_mol": -0.5}
{"distance_angstrom": 7.84, "interaction_energy_kcal_per_mol": -0.3}
{"distance_angstrom": 9.84, "interaction_energy_kcal_per_mol": -0.1}

## Cl[C@@H]1COCO1 and fluoromethane, CF, Cl···C

{"distance_angstrom": 3.29, "interaction_energy_kcal_per_mol": -1.6}
{"distance_angstrom": 3.49, "interaction_energy_kcal_per_mol": -3.4}
{"distance_angstrom": 3.69, "interaction_energy_kcal_per_mol": -3.8}
{"distance_angstrom": 3.89, "interaction_energy_kcal_per_mol": -3.6}
{"distance_angstrom": 4.09, "interaction_energy_kcal_per_mol": -3.1}
{"distance_angstrom": 4.39, "interaction_energy_kcal_per_mol": -2.5}
{"distance_angstrom": 4.69, "interaction_energy_kcal_per_mol": -1.9}
{"distance_angstrom": 5.19, "interaction_energy_kcal_per_mol": -1.2}
{"distance_angstrom": 5.69, "interaction_energy_kcal_per_mol": -0.8}
{"distance_angstrom": 6.69, "interaction_energy_kcal_per_mol": -0.4}
{"distance_angstrom": 7.69, "interaction_energy_kcal_per_mol": -0.2}
{"distance_angstrom": 9.69, "interaction_energy_kcal_per_mol": -0.1}

## NCO[SiH3] and trimethylamine, CN(C)C, H···N

{"distance_angstrom": 1.73, "interaction_energy_kcal_per_mol": -2.5}
{"distance_angstrom": 1.93, "interaction_energy_kcal_per_mol": -5.7}
{"distance_angstrom": 2.13, "interaction_energy_kcal_per_mol": -6.4}
{"distance_angstrom": 2.33, "interaction_energy_kcal_per_mol": -6.0}
{"distance_angstrom": 2.53, "interaction_energy_kcal_per_mol": -5.2}
{"distance_angstrom": 2.83, "interaction_energy_kcal_per_mol": -3.9}
{"distance_angstrom": 3.13, "interaction_energy_kcal_per_mol": -2.8}
{"distance_angstrom": 3.63, "interaction_energy_kcal_per_mol": -1.6}
{"distance_angstrom": 4.13, "interaction_energy_kcal_per_mol": -0.9}
{"distance_angstrom": 5.13, "interaction_energy_kcal_per_mol": -0.4}
{"distance_angstrom": 6.13, "interaction_energy_kcal_per_mol": -0.2}
{"distance_angstrom": 8.13, "interaction_energy_kcal_per_mol": 0.0}